# Proton affinities (computed, isolated molecules, 298.15 K, ±2 kJ/mol)

## C=CCC(=O)OC(=O)Cc1ccncc1

ion formed	atom	proton affinity (kJ/mol)
C=CCC(=O)OC(=O)Cc1cc[nH+]cc1	N	944
C=CCC(=[OH+])OC(=O)Cc1ccncc1	O	830
C=CCC(=O)OC(=[OH+])Cc1ccncc1	O	826

## CN(C)C#CC12CCCC1COCC2

ion formed	atom	proton affinity (kJ/mol)
C[NH+](C)C#CC12CCCC1COCC2	N	898
CN(C)C#CC12CCCC1C[OH+]CC2	O	871